## Computed bond dissociation enthalpies (isolated molecules, 298.15 K, machine-learned potential, ±2 kJ/mol)

### C=CCC(=O)C=CCC(C)=O

bond	radicals formed	bond dissociation enthalpy (kJ/mol)
C-C	[CH2]C=CC(=O)CC=C + C[C]=O	274.6
C-C	[CH2]C=C + CC(=O)CC=C[C]=O	287.0
C-H	C=C[CH]C(=O)C=CCC(C)=O + [H]	335.3
C-H	C=CCC(=O)C=C[CH]C(C)=O + [H]	337.0
C-C	C=CCC(=O)C=CC[C]=O + [CH3]	355.9
C-C	[CH]=C + [CH2]C(=O)C=CCC(C)=O	395.2
C-C	[CH]=CC(=O)CC=C + [CH2]C(C)=O	397.9
C-C	C=CC[C]=O + [CH]=CCC(C)=O	403.3
C-H	[CH2]C(=O)CC=CC(=O)CC=C + [H]	404.8
C-H	C=[C]CC(=O)C=CCC(C)=O + [H]	450.2
C-H	C=CCC(=O)C=[C]CC(C)=O + [H]	450.6
C-H	[CH]=CCC(=O)C=CCC(C)=O + [H]	464.4
C-H	C=CCC(=O)[C]=CCC(C)=O + [H]	464.7

### C=CCC(=O)C=CCC(C)C

bond	radicals formed	bond dissociation enthalpy (kJ/mol)
C-C	[CH2]C=C + CC(C)CC=C[C]=O	284.2
C-C	[CH2]C=CC(=O)CC=C + C[CH]C	296.6
C-H	C=C[CH]C(=O)C=CCC(C)C + [H]	338.3
C-H	C=CCC(=O)C=C[CH]C(C)C + [H]	345.9
C-C	C=CCC(=O)C=CC[CH]C + [CH3]	372.8
C-C	[CH]=C + [CH2]C(=O)C=CCC(C)C	395.2
C-C	C=CC[C]=O + [CH]=CCC(C)C	404.8
C-H	C=CCC(=O)C=CC[C](C)C + [H]	405.8
C-C	[CH]=CC(=O)CC=C + [CH2]C(C)C	425.5
C-H	[CH2]C(C)CC=CC(=O)CC=C + [H]	425.9
C-H	C=[C]CC(=O)C=CCC(C)C + [H]	449.7
C-H	C=CCC(=O)C=[C]CC(C)C + [H]	449.9
C-H	C=CCC(=O)[C]=CCC(C)C + [H]	457.6
C-H	[CH]=CCC(=O)C=CCC(C)C + [H]	464.4

### C=CCC(=O)C=CCC(F)(F)F

bond	radicals formed	bond dissociation enthalpy (kJ/mol)
C-C	[CH2]C=C + O=[C]C=CCC(F)(F)F	287.4
C-H	C=C[CH]C(=O)C=CCC(F)(F)F + [H]	337.2
C-C	[CH2]C=CC(=O)CC=C + F[C](F)F	344.2
C-H	C=CCC(=O)C=C[CH]C(F)(F)F + [H]	361.7
C-C	[CH]=C + [CH2]C(=O)C=CCC(F)(F)F	392.2
C-C	C=CC[C]=O + [CH]=CCC(F)(F)F	400.5
C-C	[CH]=CC(=O)CC=C + [CH2]C(F)(F)F	430.1
C-H	C=[C]CC(=O)C=CCC(F)(F)F + [H]	452.2
C-H	C=CCC(=O)C=[C]CC(F)(F)F + [H]	455.9
C-H	C=CCC(=O)[C]=CCC(F)(F)F + [H]	456.9
C-H	[CH]=CCC(=O)C=CCC(F)(F)F + [H]	465.2
C-F	C=CCC(=O)C=CC[C](F)F + [F]	533.4

### C=CCC(=O)C=CCC(N)=O

bond	radicals formed	bond dissociation enthalpy (kJ/mol)
C-C	[CH2]C=C + NC(=O)CC=C[C]=O	294.5
C-C	[CH2]C=CC(=O)CC=C + N[C]=O	297.5
C-H	C=C[CH]C(=O)C=CCC(N)=O + [H]	346.2
C-H	C=CCC(=O)C=C[CH]C(N)=O + [H]	346.6
C-C	[CH]=C + [CH2]C(=O)C=CCC(N)=O	392.0
C-C	C=CC[C]=O + [CH]=CCC(N)=O	411.0
C-C	[CH]=CC(=O)CC=C + [CH2]C(N)=O	415.1
C-N	C=CCC(=O)C=CC[C]=O + [NH2]	422.1
C-H	C=CCC(=O)C=[C]CC(N)=O + [H]	448.3
C-H	C=[C]CC(=O)C=CCC(N)=O + [H]	453.3
C-H	C=CCC(=O)[C]=CCC(N)=O + [H]	455.2
C-H	[CH]=CCC(=O)C=CCC(N)=O + [H]	464.9
N-H	C=CCC(=O)C=CCC([NH])=O + [H]	477.8

### C=CCC(=O)C=CCC1CC1

bond	radicals formed	bond dissociation enthalpy (kJ/mol)
C-C	[CH2]C=C + O=[C]C=CCC1CC1	283.7
C-H	C=CCC(=O)C=C[CH]C1CC1 + [H]	334.5
C-H	C=C[CH]C(=O)C=CCC1CC1 + [H]	334.7
C-C	[CH2]C=CC(=O)CC=C + [CH]1CC1	340.0
C-C	[CH]=C + [CH2]C(=O)C=CCC1CC1	392.6
C-C	C=CC[C]=O + [CH]=CCC1CC1	404.5
C-C	[CH]=CC(=O)CC=C + [CH2]C1CC1	412.2
C-H	C=CCC(=O)C=CC[C]1CC1 + [H]	445.7
C-H	C=CCC(=O)C=[C]CC1CC1 + [H]	448.3
C-H	C=[C]CC(=O)C=CCC1CC1 + [H]	450.9
C-H	C=CCC(=O)C=CCC1[CH]C1 + [H]	455.7
C-H	C=CCC(=O)[C]=CCC1CC1 + [H]	456.3
C-H	[CH]=CCC(=O)C=CCC1CC1 + [H]	464.4

### C=CCC(=O)C=CCC=O

bond	radicals formed	bond dissociation enthalpy (kJ/mol)
C-C	[CH2]C=CC(=O)CC=C + [CH]=O	273.3
C-C	[CH2]C=C + O=[C]C=CCC=O	287.7
C-H	C=C[CH]C(=O)C=CCC=O + [H]	335.0
C-H	C=CCC(=O)C=C[CH]C=O + [H]	335.9
C-H	C=CCC(=O)C=CC[C]=O + [H]	374.5
C-C	[CH]=CC(=O)CC=C + [CH2]C=O	391.2
C-C	[CH]=C + [CH2]C(=O)C=CCC=O	395.4
C-C	C=CC[C]=O + [CH]=CCC=O	402.7
C-H	C=[C]CC(=O)C=CCC=O + [H]	452.0
C-H	C=CCC(=O)C=[C]CC=O + [H]	452.2
C-H	C=CCC(=O)[C]=CCC=O + [H]	459.4
C-H	[CH]=CCC(=O)C=CCC=O + [H]	464.9